# Calculated vibrations (isolated molecules, harmonic)

## Cc1cncc(COCN(C)c2nnc(OC[N+](=O)[O-])[nH]2)c1, C12H16N6O4

Vibrational wavenumbers, cm⁻¹: 4, 23, 35, 43, 58, 65, 78, 104, 130, 150, 157, 163, 172, 206, 223, 247, 265, 289, 308, 318, 354, 398, 401, 408, 437, 452, 495, 502, 539, 542, 574, 597, 628, 663, 690, 705, 724, 736, 743, 753, 883, 911, 926, 947, 950, 963, 972, 1007, 1018, 1029, 1043, 1051, 1068, 1078, 1087, 1127, 1128, 1153, 1159, 1178, 1199, 1206, 1260, 1268, 1297, 1300, 1311, 1322, 1355, 1376, 1383, 1400, 1408, 1415, 1434, 1458, 1461, 1463, 1482, 1486, 1489, 1497, 1498, 1502, 1513, 1515, 1543, 1625, 1626, 1636, 1652, 1667, 3014, 3022, 3036, 3062, 3074, 3091, 3099, 3117, 3125, 3138, 3145, 3162, 3168, 3169, 3199, 3670
Zero-point energy: 187.8 kcal/mol
Entropy at 298.15 K (vibrations below 60 cm^-1 counted as 60): 624.9 J/(mol K)
Rotational constants (GHz): 0.487, 0.236, 0.193

## Cc1cncc(Cl)c1/N=N/[C@@H]1[C@@H]2NCC[C@H]2CNC[C@H]1O, C14H20ClN5O

Vibrational wavenumbers, cm⁻¹: 16, 40, 51, 62, 90, 112, 124, 139, 142, 164, 209, 219, 224, 254, 284, 288, 297, 323, 346, 357, 403, 415, 456, 477, 489, 495, 524, 572, 578, 591, 600, 633, 657, 700, 730, 761, 792, 825, 835, 853, 898, 903, 906, 919, 921, 957, 961, 968, 976, 1020, 1027, 1046, 1065, 1075, 1094, 1103, 1119, 1133, 1158, 1170, 1173, 1187, 1198, 1202, 1230, 1245, 1252, 1253, 1263, 1270, 1303, 1310, 1312, 1329, 1336, 1354, 1362, 1371, 1384, 1396, 1412, 1420, 1421, 1436, 1439, 1469, 1478, 1488, 1490, 1494, 1506, 1510, 1519, 1528, 1587, 1600, 1625, 2980, 2980, 3025, 3036, 3041, 3045, 3048, 3048, 3063, 3079, 3089, 3100, 3113, 3119, 3136, 3167, 3189, 3552, 3566, 3682
Zero-point energy: 215.5 kcal/mol
Entropy at 298.15 K (vibrations below 60 cm^-1 counted as 60): 589.9 J/(mol K)
Rotational constants (GHz): 0.446, 0.201, 0.191

## Cc1cncc(Cl)c1/N=N/[C@@H]1[C@H]2NCC[C@@H]2CNC[C@H]1O, C14H20ClN5O

Vibrational wavenumbers, cm⁻¹: 16, 37, 50, 63, 78, 84, 123, 130, 149, 161, 195, 221, 231, 254, 261, 275, 317, 320, 336, 366, 379, 393, 400, 459, 461, 484, 493, 514, 532, 580, 616, 620, 640, 662, 678, 700, 776, 829, 853, 861, 896, 903, 907, 921, 943, 960, 962, 986, 1018, 1031, 1052, 1063, 1071, 1083, 1088, 1094, 1122, 1136, 1146, 1157, 1169, 1185, 1192, 1208, 1235, 1247, 1252, 1266, 1273, 1287, 1305, 1309, 1324, 1328, 1335, 1341, 1356, 1363, 1383, 1395, 1399, 1409, 1427, 1432, 1437, 1471, 1480, 1491, 1500, 1502, 1505, 1512, 1514, 1515, 1590, 1601, 1624, 2984, 3009, 3018, 3023, 3035, 3036, 3048, 3053, 3056, 3069, 3098, 3100, 3104, 3122, 3132, 3169, 3187, 3457, 3562, 3793
Zero-point energy: 214.9 kcal/mol
Entropy at 298.15 K (vibrations below 60 cm^-1 counted as 60): 599.7 J/(mol K)
Rotational constants (GHz): 0.490, 0.182, 0.138

## Cc1cncc(N(C)CNN)c1, C8H14N4

Vibrational wavenumbers, cm⁻¹: 28, 32, 73, 133, 147, 191, 213, 237, 241, 281, 316, 375, 424, 462, 463, 539, 543, 576, 628, 708, 727, 805, 863, 899, 904, 929, 935, 979, 996, 1032, 1042, 1064, 1096, 1149, 1166, 1192, 1198, 1247, 1250, 1288, 1317, 1325, 1359, 1380, 1413, 1421, 1462, 1480, 1484, 1494, 1497, 1498, 1516, 1522, 1535, 1613, 1641, 1672, 2999, 3040, 3067, 3070, 3107, 3128, 3132, 3148, 3168, 3178, 3200, 3454, 3487, 3581
Zero-point energy: 141.2 kcal/mol
Entropy at 298.15 K (vibrations below 60 cm^-1 counted as 60): 457.4 J/(mol K)
Rotational constants (GHz): 1.676, 0.597, 0.519